Isomers (calculated, gas phase, 298.15 K):

**C8H9NS (±0.2 kcal/mol)**

isomer	ΔH relative to the lowest isomer listed (kcal/mol)
N#CC[C@@H]1C=C[C@H](S)C=C1	0.0
N#CC[C@@H]1C=C[C@@H](S)C=C1	1.1

**C10H10ClFN2 (±0.6 kcal/mol)**

isomer	ΔH relative to the lowest isomer listed (kcal/mol)
N#C[C@](N)(CCl)Cc1ccc(F)cc1	0.0
N#C[C@](N)(CCCl)c1ccc(F)cc1	1.8

**C8H13FN2O2S (±0.2 kcal/mol)**

isomer	ΔH relative to the lowest isomer listed (kcal/mol)
N#C[C@H]1C[C@H](F)C[C@@H](CS(N)(=O)=O)C1	0.0
N#C[C@H]1C[C@H](F)C[C@H](CS(N)(=O)=O)C1	0.2
N#C[C@H]1C[C@@H](F)C[C@@H](CS(N)(=O)=O)C1	0.9
N#C[C@H]1C[C@@H](F)C[C@H](CS(N)(=O)=O)C1	1.4

**C10H14N2O2 (±0.2 kcal/mol)**

isomer	ΔH relative to the lowest isomer listed (kcal/mol)
N[C@]1(Cc2ccco2)CC[C@H]1/C=N\O	0.0
N[C@]1(Cc2ccco2)CC[C@@H]1/C=N/O	0.3
N[C@]1(Cc2ccco2)CC[C@H]1/C=N/O	0.6
N[C@]1(Cc2ccco2)CC[C@@H]1/C=N\O	0.7

**C10H9FO2 (±0.6 kcal/mol)**

isomer	ΔH relative to the lowest isomer listed (kcal/mol)
O=C1O[C@H](c2ccccc2)C[C@H]1F	0.0
O=C(/C=C(\O)c1ccccc1)CF	5.4
CC(=O)O/C=C\c1ccc(F)cc1	7.2
C=CC(=O)OCc1ccc(F)cc1	11.7
C=CCOC(=O)c1cccc(F)c1	11.8
O=C(/C=C/F)OCc1ccccc1	12.8
O=CC/C(O)=C/c1ccc(F)cc1	18.2
CC(=O)[C@H]1O[C@@H]1c1ccc(F)cc1	29.4
O=C[C@H](F)/C=C/Oc1ccccc1	36.1
C#CC(O)(O)Cc1ccc(F)cc1	41.8
O=C=C(CCF)Oc1ccccc1	43.7
Fc1ccc([C@H]2C=CCOO2)cc1	80.7

**C10H9NO (±0.5 kcal/mol)**

isomer	ΔH relative to the lowest isomer listed (kcal/mol)
Cc1cccc2nccc(O)c12	0.0
OCc1cc2ccccc2cn1	3.9
OCc1ccc2cnccc2c1	7.2
COc1ccc2ncccc2c1	11.3
c1cc2c3c(ccc2o1)NCC3	14.5
ONc1cccc2ccccc12	35.1

**C2H4BN3O2 (±0.4 kcal/mol)**

isomer	ΔH relative to the lowest isomer listed (kcal/mol)
OB(O)n1cnnc1	0.0
OB(O)n1ccnn1	13.7
OB(O)c1c[nH]nn1	20.1
OB(O)c1cn[nH]n1	23.5

**C16H19Cl (±0.7 kcal/mol)**

isomer	ΔH relative to the lowest isomer listed (kcal/mol)
CC(C)(C)[C@@H]1C=C[C@@H](c2ccc(Cl)cc2)C=C1	0.0
Clc1ccc([C@H]2C=CCC[C@@H]2C2CCC2)cc1	8.6
C=C[C@H](C[C@@H](C=C)C1CC1)c1ccc(Cl)cc1	33.2